Calculated positions (Å), relaxed molecules. Atoms in the order of the SMILES, hydrogens last

COC(CCl)(CC(C)C)OC:

28
COC(CCl)(CC(C)C)OC
C 1.48 1.32 1.37
O 0.68 1.89 0.36
C -0.02 0.96 -0.45
C -0.84 1.90 -1.34
Cl -1.65 1.04 -2.66
C -0.95 0.05 0.37
C -0.41 -1.32 0.79
C -0.62 -2.37 -0.30
C -1.10 -1.77 2.07
O 0.86 0.15 -1.17
C 1.73 0.83 -2.06
H 2.03 2.14 1.82
H 0.88 0.84 2.14
H 2.19 0.60 0.96
H -0.19 2.65 -1.78
H -1.60 2.39 -0.74
H -1.24 0.63 1.24
H -1.86 -0.11 -0.22
H 0.66 -1.25 0.98
H -1.69 -2.51 -0.49
H -0.15 -2.06 -1.23
H -0.21 -3.33 0.00
H -0.91 -1.07 2.89
H -0.77 -2.75 2.38
H -2.18 -1.82 1.92
H 2.47 0.10 -2.37
H 1.19 1.19 -2.93
H 2.23 1.66 -1.56

O=[N+]([O-])c1ccc(-c2cc(CF)n[nH]2)cc1:

Double bond: O1=N2
Aromatic bonds: C4:C5, C4:C16, C5:C6, C6:C7, C7:C15, C8:C9, C8:N14, C9:C10, C10:N13, N13:N14, C15:C16

24
O=[N+]([O-])c1ccc(-c2cc(CF)n[nH]2)cc1
O 2.92 -3.73 -2.53
N 2.59 -3.64 -1.36
O 2.87 -4.44 -0.48
C 1.80 -2.46 -0.97
C 1.47 -1.53 -1.94
C 0.71 -0.43 -1.57
C 0.31 -0.25 -0.25
C -0.47 0.92 0.15
C -1.37 1.11 1.19
C -1.80 2.45 1.04
C -2.78 3.20 1.87
F -4.05 2.62 1.75
N -1.22 3.04 0.01
N -0.42 2.10 -0.52
C 0.66 -1.21 0.71
C 1.40 -2.32 0.35
H 1.78 -1.69 -2.96
H 0.42 0.29 -2.33
H -1.69 0.39 1.91
H -2.52 3.17 2.92
H -2.84 4.23 1.52
H 0.18 2.34 -1.29
H 0.37 -1.07 1.74
H 1.69 -3.07 1.07

NC(=O)CC(=O)Cc1ccc(C(F)(F)F)cc1:

Double bonds: C2=O3, C5=O6
Aromatic bonds: C8:C9, C8:C17, C9:C10, C10:C11, C11:C16, C16:C17

27
NC(=O)CC(=O)Cc1ccc(C(F)(F)F)cc1
N -2.87 1.21 3.33
C -2.24 0.59 2.31
O -2.53 -0.53 1.93
C -1.12 1.39 1.67
C 0.24 0.86 2.13
O 0.96 1.53 2.83
C 0.62 -0.53 1.67
C 0.77 -0.59 0.17
C -0.27 -1.06 -0.63
C -0.14 -1.09 -2.01
C 1.04 -0.64 -2.60
C 1.21 -0.70 -4.09
F 1.92 0.34 -4.55
F 1.86 -1.81 -4.47
F 0.04 -0.70 -4.73
C 2.08 -0.17 -1.81
C 1.94 -0.14 -0.44
H -3.58 0.69 3.83
H -2.57 2.09 3.68
H -1.21 1.27 0.60
H -1.16 2.45 1.93
H 1.56 -0.78 2.16
H -0.16 -1.22 1.98
H -1.19 -1.39 -0.16
H -0.95 -1.45 -2.63
H 2.99 0.18 -2.28
H 2.75 0.22 0.18

C#C/C=C/[C@@H](C=O)P(C)C:

Double bonds: C3=C4, C6=O7
Triple bond: C1#C2

C5 [C@@H]: H14, C6, P8 clockwise seen from C4
C3=C4 E: C2 and C5 on opposite sides

21
C#C/C=C/[C@@H](C=O)P(C)C
C -0.74 1.35 -3.83
C -0.38 1.34 -2.68
C 0.07 1.33 -1.33
C -0.62 0.80 -0.32
C -0.14 0.76 1.08
C -1.24 0.94 2.10
O -2.40 0.71 1.89
P 0.69 -0.86 1.59
C -0.45 -2.07 0.81
C 2.07 -0.89 0.38
H -1.07 1.36 -4.84
H 1.03 1.80 -1.14
H -1.59 0.35 -0.51
H 0.63 1.51 1.27
H -0.89 1.25 3.10
H -0.08 -3.07 1.02
H -0.52 -1.93 -0.27
H -1.44 -1.97 1.25
H 2.56 -1.86 0.45
H 2.80 -0.12 0.63
H 1.72 -0.74 -0.64

C=C(C)[C@@H]1CCC=C[C@@H]1C1CCC1:

Double bonds: C1=C2, C7=C8

33
C=C(C)[C@@H]1CCC=C[C@@H]1C1CCC1
C 1.90 -1.69 1.04
C 1.59 -1.15 -0.14
C 1.58 -1.98 -1.39
C 1.24 0.31 -0.32
C 1.64 1.20 0.86
C 1.52 2.67 0.47
C 0.22 2.95 -0.22
C -0.56 1.99 -0.72
C -0.25 0.52 -0.66
C -1.22 -0.18 0.28
C -1.56 -1.69 0.11
C -3.01 -1.35 0.51
C -2.73 0.11 0.12
H 1.93 -1.11 1.95
H 2.14 -2.74 1.13
H 2.30 -1.59 -2.11
H 1.83 -3.02 -1.18
H 0.60 -1.95 -1.88
H 1.81 0.66 -1.19
H 2.66 0.97 1.16
H 1.00 1.00 1.71
H 2.35 2.95 -0.18
H 1.61 3.30 1.36
H -0.08 3.98 -0.32
H -1.50 2.27 -1.18
H -0.43 0.11 -1.67
H -0.93 0.00 1.32
H -1.01 -2.41 0.70
H -1.51 -1.97 -0.95
H -3.82 -1.87 0.00
H -3.15 -1.45 1.59
H -2.98 0.28 -0.93
H -3.17 0.91 0.72

COCC(=O)O/N=C\c1ccc(C)cc1:

Double bonds: C4=O5, N7=C8
Aromatic bonds: C9:C10, C9:C15, C10:C11, C11:C12, C12:C14, C14:C15

N7=C8 Z: O6 and C9 on the same side

28
COCC(=O)O/N=C\c1ccc(C)cc1
C 5.52 1.20 -0.11
O 4.59 2.10 0.45
C 3.40 1.49 0.84
C 2.52 1.16 -0.35
O 2.80 1.35 -1.50
O 1.29 0.61 -0.09
N 1.06 0.41 1.29
C -0.11 -0.05 1.52
C -1.25 -0.40 0.67
C -2.39 -0.86 1.35
C -3.54 -1.21 0.67
C -3.60 -1.11 -0.72
C -4.84 -1.48 -1.48
C -2.46 -0.66 -1.40
C -1.31 -0.30 -0.72
H 5.74 0.39 0.59
H 6.43 1.77 -0.30
H 5.15 0.78 -1.05
H 2.87 2.17 1.49
H 3.58 0.57 1.41
H -0.26 -0.20 2.59
H -2.36 -0.94 2.43
H -4.40 -1.57 1.22
H -5.59 -1.92 -0.82
H -5.28 -0.59 -1.94
H -4.62 -2.19 -2.27
H -2.49 -0.57 -2.48
H -0.45 0.05 -1.28